# Enthalpies of isomers, computed (isolated molecules, 298.15 K)

## C10H11NO3S (±0.011 eV)

isomer                                  enthalpy above the lowest of these (eV)
CS(=O)(=O)[C@@H]1C(=O)N[C@H]1c1ccccc1   0.000
CS(=O)(=O)[C@@H]1C(=O)N[C@@H]1c1ccccc1  0.143

## C8H16S (±0.008 eV)

isomer                   enthalpy above the lowest of these (eV)
CC[C@@H]1CCC[C@H](S)C1   0.000
CC[C@@H]1CCC[C@@H](S)C1  0.054

## C6H11NOS (±0.018 eV)

isomer                  enthalpy above the lowest of these (eV)
CCN1C[C@@H](S)CC1=O     0.000
CC(=O)N1CCCSC1          0.089
CS[C@@H]1CC(=O)N(C)C1   0.127
CSN1C[C@@H](C)CC1=O     0.299
S[C@@]12CC[C@@H]1COCN2  1.606

## C9H12O (±0.009 eV)

isomer                      enthalpy above the lowest of these (eV)
C#C[C@@H]1CCC[C@H]1C(C)=O   0.000
C#C[C@@H]1CCC[C@@H]1C(C)=O  0.044

## C11H23N3 (±0.03 eV)

isomer                                   enthalpy above the lowest of these (eV)
CN([C@@H]1CCCCN1)[C@@H]1CCCCN1           0.000
CC[C@@H]1C[C@@H]2[C@@H](CN)CN[C@H]2CCN1  0.048
NN[C@@H]1CCNCC[C@H]2CCCC[C@@H]21         0.839

## C10H15F3N4 (±0.012 eV)

isomer                                    enthalpy above the lowest of these (eV)
CC[C@@H](c1n[nH]nc1C(F)(F)F)[C@H]1CCNC1   0.000
CC[C@@H](c1n[nH]nc1C(F)(F)F)[C@@H]1CCNC1  0.010